Calculated bond dissociation enthalpies (isolated molecules, 298.15 K, from a machine-learned potential, ±0.4 kcal/mol)

**NC(=O)C1C2CC21**

bond: radicals formed | bond dissociation enthalpy (kcal/mol)
- C-C: N[C]=O + [CH]1C2CC12 | 89.1
- C-H: NC(=O)[C]1C2CC12 + hydrogen atom, [H] | 98.0
- C-N: amino radical, [NH2] + O=[C]C1C2CC12 | 99.3
- C-H: NC(=O)C1C2[CH]C21 + hydrogen atom, [H] | 101.0
- N-H: [NH]C(=O)C1C2CC21 + hydrogen atom, [H] | 112.4
- C-H: NC(=O)C1[C]2CC21 + hydrogen atom, [H] | 113.9

**NC1C2CC12**

- C-N: amino radical, [NH2] + [CH]1C2CC12 | 88.2
- C-H: N[C]1C2CC12 + hydrogen atom, [H] | 96.1
- N-H: [NH]C1C2CC12 + hydrogen atom, [H] | 98.1
- C-H: NC1C2[CH]C12 + hydrogen atom, [H] | 100.6
- C-H: NC1[C]2CC21 + hydrogen atom, [H] | 111.6